Geometry (calculated, isolated molecules, Å, at the energy minimum)

**C#C[C@H](C#N)O[C@@H]1S[C@H](S)[C@]2(O)[C@@H](SC)[C@@H](F)[C@@H](Cl)[C@H]2N1C(C)C, C15H20ClFN2O2S3**

44
C#C[C@H](C#N)O[C@@H]1S[C@H](S)[C@]2(O)[C@@H](SC)[C@@H](F)[C@@H](Cl)[C@H]2N1C(C)C
C -4.7484 2.1289 0.1034
C -3.8463 1.7641 0.8121
C -2.7338 1.2846 1.6438
C -2.4498 2.2263 2.7385
N -2.2353 2.9525 3.6106
O -1.5319 1.1499 0.9109
C -1.5814 0.1758 -0.1439
S -1.8484 -1.4908 0.5223
C -0.2707 -1.6811 1.3908
S -0.2213 -0.7231 2.9420
C 0.8528 -1.3855 0.3945
O 0.7991 -2.3526 -0.6294
C 2.2559 -1.3903 0.9948
S 2.8725 -2.9047 1.7345
C 2.8968 -4.1337 0.4101
C 3.1366 -0.6629 -0.0385
F 3.9078 -1.5241 -0.7753
C 2.1501 0.1476 -0.9360
Cl 2.1314 -0.4747 -2.6053
C 0.8088 0.0359 -0.1854
N -0.4038 0.2989 -0.9457
C -0.3585 1.5278 -1.7824
C -0.1506 2.8418 -1.0299
C -1.5800 1.6070 -2.6847
H -5.5506 2.4620 -0.5086
H -3.0092 0.3223 2.0897
H -2.4583 0.3586 -0.7646
H -0.2136 -2.7373 1.6493
H 0.5093 -1.6240 3.6136
H 0.1356 -2.0555 -1.2640
H 2.2091 -0.7315 1.8655
H 3.3898 -4.9974 0.8519
H 3.4727 -3.7760 -0.4349
H 1.8930 -4.3957 0.0981
H 3.8281 0.0147 0.4608
H 2.4680 1.1817 -1.0253
H 0.8985 0.7246 0.6673
H 0.4999 1.3717 -2.4308
H 0.0898 3.6234 -1.7512
H 0.6722 2.7828 -0.3178
H -1.0423 3.1401 -0.4840
H -1.7608 0.6523 -3.1771
H -1.4062 2.3611 -3.4509
H -2.4763 1.9044 -2.1389

Rotational constants (GHz): 0.294, 0.151, 0.121

**C[Si](C)(C)[C@H]1CCCc2cc(S(=O)(=O)c3nnn[nH]3)cnc21, C13H19N5O2SSi**

41
C[Si](C)(C)[C@H]1CCCc2cc(S(=O)(=O)c3nnn[nH]3)cnc21
C 1.6159 0.5491 2.0441
Si -0.1291 0.9239 2.5945
C -0.1402 2.5058 3.5949
C -0.8148 -0.4456 3.6551
C -1.2056 1.2254 1.0460
C -1.0819 2.6695 0.5439
C -1.6441 2.8323 -0.8611
C -0.8207 1.9958 -1.8274
C -0.7164 0.5654 -1.3661
C -0.4403 -0.4461 -2.2731
C -0.3865 -1.7582 -1.8191
S -0.0259 -3.0490 -2.9288
O -0.3053 -4.3079 -2.3055
O -0.5307 -2.7165 -4.2174
C 1.7398 -3.0110 -3.0217
N 2.5138 -2.0337 -3.4264
N 3.7813 -2.5121 -3.3095
N 3.7817 -3.7239 -2.8564
N 2.4997 -4.0524 -2.6633
C -0.6269 -2.0325 -0.4775
N -0.8918 -1.0711 0.3988
C -0.9241 0.2063 -0.0206
H 1.9965 1.3217 1.3732
H 1.6689 -0.4065 1.5224
H 2.2870 0.5009 2.9031
H 0.3223 3.3370 3.0621
H 0.4145 2.3577 4.5232
H -1.1556 2.8023 3.8639
H -0.8071 -1.3932 3.1209
H -0.2260 -0.5499 4.5684
H -1.8440 -0.2304 3.9478
H -2.2389 1.0499 1.3715
H -1.5838 3.3366 1.2439
H -0.0295 2.9738 0.5279
H -2.6865 2.5042 -0.8815
H -1.6246 3.8787 -1.1657
H -1.2461 2.0144 -2.8314
H 0.1840 2.4208 -1.9043
H -0.2809 -0.2261 -3.3208
H 2.2175 -4.9540 -2.3144
H -0.6155 -3.0512 -0.1133

Rotational constants (GHz): 0.431, 0.136, 0.127

**CC(=O)OCC[C@H](N)CO, C6H13NO3**

23
CC(=O)OCC[C@H](N)CO
C 1.3248 -2.8412 -1.2969
C 0.5241 -2.1209 -0.2539
O 0.8749 -1.9475 0.8875
O -0.6393 -1.6874 -0.7617
C -1.5207 -0.9678 0.1255
C -1.4050 0.5246 -0.0954
C -0.0705 1.1221 0.3307
N 0.1449 0.9180 1.7554
C -0.0762 2.6130 0.0473
O 1.1481 3.2378 0.4045
H 1.5885 -2.1458 -2.0916
H 2.2231 -3.2471 -0.8464
H 0.7280 -3.6353 -1.7390
H -2.5174 -1.3161 -0.1323
H -1.2967 -1.2400 1.1534
H -1.5865 0.7379 -1.1515
H -2.1944 1.0047 0.4879
H 0.7266 0.6728 -0.2843
H 0.8715 1.5497 2.0682
H 0.4756 -0.0242 1.9227
H -0.3131 2.7916 -1.0052
H -0.8403 3.0890 0.6609
H 1.8301 2.9120 -0.1857

Rotational constants (GHz): 2.181, 0.704, 0.651

**CS[C@H]1CSC[C@@H](OCN(O)c2ncc[nH]2)[C@]1(F)SC=O, C11H16FN3O3S3**

37
CS[C@H]1CSC[C@@H](OCN(O)c2ncc[nH]2)[C@]1(F)SC=O
C 3.0857 -3.2214 2.2601
S 3.2856 -1.9048 1.0456
C 1.9071 -0.8525 1.5972
C 2.3685 0.0342 2.7508
S 1.0176 0.9826 3.4763
C 0.5669 1.8410 1.9615
C 0.1871 0.8766 0.8466
O -0.2118 1.6453 -0.2852
C -1.5910 1.9006 -0.3024
N -2.2996 0.7356 -0.8364
O -3.6437 0.7882 -0.3711
C -2.3049 0.6905 -2.2340
N -3.3815 0.5243 -2.9579
C -2.9253 0.5292 -4.2663
C -1.5762 0.7076 -4.2980
N -1.1835 0.8197 -2.9753
C 1.3583 -0.0206 0.4366
F 2.3767 0.7881 -0.0458
S 0.9065 -1.0286 -1.0295
C -0.3951 -2.0426 -0.4141
O -0.7687 -2.1346 0.7265
H 2.1105 -3.6921 2.1574
H 3.2164 -2.8506 3.2746
H 3.8609 -3.9552 2.0547
H 1.0993 -1.5059 1.9266
H 3.1586 0.7053 2.4159
H 2.7707 -0.5881 3.5479
H -0.2925 2.4669 2.1976
H 1.3809 2.4851 1.6306
H -0.6238 0.2192 1.1678
H -1.9976 2.0661 0.6946
H -1.7368 2.7885 -0.9202
H -4.1688 0.7722 -1.1933
H -3.6003 0.4038 -5.0930
H -0.8720 0.7677 -5.1061
H -0.2517 0.8819 -2.6014
H -0.8326 -2.6231 -1.2389

Rotational constants (GHz): 0.443, 0.166, 0.145

**CS[C@H]1CSC[C@@H](OCN(O)c2ncc[nH]2)[C@@]1(F)SC=O, C11H16FN3O3S3**

37
CS[C@H]1CSC[C@@H](OCN(O)c2ncc[nH]2)[C@@]1(F)SC=O
C 3.5194 1.5337 1.0424
S 3.5619 -0.2560 1.2706
C 2.4189 -0.7922 -0.0309
C 2.8768 -2.1549 -0.5385
S 1.9571 -2.6932 -1.9947
C 0.3003 -2.5690 -1.2994
C 0.0283 -1.1731 -0.7578
O -1.3098 -1.0638 -0.2979
C -2.2152 -0.7082 -1.3105
N -2.0112 0.6936 -1.6793
O -2.6556 0.8960 -2.9308
C -2.5403 1.5951 -0.7461
N -3.4203 2.5165 -1.0411
C -3.6416 3.1819 0.1528
C -2.8879 2.6348 1.1460
N -2.1774 1.6066 0.5537
C 0.9484 -0.8158 0.4131
F 0.6119 0.4822 0.8001
S 0.6079 -1.9481 1.8026
C 1.0784 -0.9662 3.2182
O 1.0716 -1.4440 4.3164
H 2.5378 1.9406 1.2653
H 4.2494 1.9430 1.7366
H 3.8119 1.7938 0.0279
H 2.4918 -0.0682 -0.8462
H 2.8033 -2.9019 0.2527
H 3.9179 -2.0882 -0.8475
H -0.3877 -2.7806 -2.1167
H 0.1439 -3.3193 -0.5240
H 0.2109 -0.4256 -1.5354
H -2.0708 -1.2813 -2.2257
H -3.2122 -0.8915 -0.9065
H -3.3275 1.5758 -2.7328
H -4.3269 4.0073 0.2138
H -2.7901 2.8662 2.1898
H -1.4923 0.9972 0.9667
H 1.3187 0.0766 2.9932

Rotational constants (GHz): 0.337, 0.175, 0.146